## Effects of one substituent, computed (gas phase, 298.15 K, ±3 kJ/mol)

### Bond dissociation enthalpy

substituent: molecule, product, bond dissociation enthalpy (kJ/mol)
amino: CC(C)(C)CNc1cccc(N)c1, CC(C)(C)C[NH] + Nc1c[c]ccc1, 415
aminomethyl: CC(C)(C)CNc1cccc(CN)c1, CC(C)(C)C[NH] + NCc1c[c]ccc1, 416
methoxycarbonyl: COC(=O)c1cccc(NCC(C)(C)C)c1, COC(=O)c1c[c]ccc1 + CC(C)(C)C[NH], 418
acetyl: CC(=O)c1cccc(NCC(C)(C)C)c1, CC(=O)c1c[c]ccc1 + CC(C)(C)C[NH], 420
nitro: CC(C)(C)CNc1cccc([N+](=O)[O-])c1, CC(C)(C)C[NH] + O=[N+]([O-])c1c[c]ccc1, 424

### Deprotonation enthalpy

substituent: molecule, product, deprotonation enthalpy (kJ/mol)
nitro: O=[N+]([O-])COCCO, O=[N+]([O-])[CH-]OCCO, 1448
formyl: O=CCOCCO, O=C[CH-]OCCO, 1458
methylsulfonyl: CS(=O)(=O)COCCO, CS(=O)(=O)[CH-]OCCO, 1509
carboxy: O=C(O)COCCO, O=C(O)[CH-]OCCO, 1521
cyano: N#CCOCCO, N#C[CH-]OCCO, 1542

### Proton affinity

substituent: molecule, product, proton affinity (kJ/mol)
chloro: CC(Cl)OS(C)(=O)=O, CC(Cl)[OH+]S(C)(=O)=O, 716
bromo: CC(Br)OS(C)(=O)=O, CC(Br)[OH+]S(C)(=O)=O, 716
4-cyanophenyl: CC(OS(C)(=O)=O)c1ccc(C#N)cc1, CC([OH+]S(C)(=O)=O)c1ccc(C#N)cc1, 742
ethyl: CCC(C)OS(C)(=O)=O, CCC(C)[OH+]S(C)(=O)=O, 760
tert-butyl: CC(OS(C)(=O)=O)C(C)(C)C, CC([OH+]S(C)(=O)=O)C(C)(C)C, 765